## Calculated bond lengths and angles (isolated molecules, atoms numbered as in the SMILES, hydrogens last)

### CO[C@@]1(N)COC[C@H](NC2(S(N)(=O)=O)CC2)[C@]1(Cl)C(F)(F)F

bond      length (Å)
C1-O2     1.415
O2-C3     1.414
C3-N4     1.444
C3-C5     1.537
C5-O6     1.408
O6-C7     1.421
C7-C8     1.531
C8-N9     1.445
N9-C10    1.409
C10-S11   1.787
S11-N12   1.637
S11=O13   1.429
S11=O14   1.427
C10-C15   1.503
C15-C16   1.501
C8-C17    1.557
C17-Cl18  1.793
C17-C19   1.548
C19-F20   1.339
C19-F21   1.337
C19-F22   1.327
C17-C3    1.563
C16-C10   1.507

angle      value (degrees)
C1-O2-C3   116.3
O2-C3-N4   114.3
O2-C3-C5   111.5
O2-C3-C17  105.4
N4-C3-C5   106.8
N4-C3-C17  110.5
C5-C3-C17  108.4
C3-C5-O6   111.9
C5-O6-C7   110.5
O6-C7-C8   110.7
C7-C8-N9   114.8
C7-C8-C17  108.4
N9-C8-C17  109.4
C8-N9-C10  122.6

### CO[C@@]1(N)N[C@@H]2CCOC[C@@H]([N+](=O)[O-])C[C@@H]2[C@]2(NN)CC[C@H]21

bond     length (Å)
C1-O2    1.416
O2-C3    1.416
C3-N4    1.439
C3-N5    1.465
N5-C6    1.472
C6-C7    1.524
C7-C8    1.519
C8-O9    1.421
O9-C10   1.408
C10-C11  1.523
C11-N12  1.522
N12=O13  1.221
N12-O14  1.220
C11-C15  1.520
C15-C16  1.538
C16-C17  1.535
C17-N18  1.465
N18-N19  1.424
C17-C20  1.557
C20-C21  1.562
C21-C22  1.540
C22-C3   1.512
C16-C6   1.560
C22-C17  1.531

angle      value (degrees)
C1-O2-C3   115.4
O2-C3-N4   115.2
O2-C3-N5   109.2
O2-C3-C22  108.1
N4-C3-N5   105.9
N4-C3-C22  111.0
N5-C3-C22  107.2
C3-N5-C6   116.9
N5-C6-C7   106.1
N5-C6-C16  116.0
C7-C6-C16  113.7
C6-C7-C8   116.2
C7-C8-O9   115.6
C8-O9-C10  115.3

### CO[C@@]1(N)NC[C@]1(C#Cn1cncn1)CC(=O)c1cnccn1

bond     length (Å)
C1-O2    1.420
O2-C3    1.411
C3-N4    1.430
C3-N5    1.453
N5-C6    1.479
C6-C7    1.552
C7-C8    1.451
C8#C9    1.204
C9-N10   1.353
N10:C11  1.357
C11:N12  1.310
N12:C13  1.365
C13:N14  1.316
C7-C15   1.519
C15-C16  1.505
C16=O17  1.215
C16-C18  1.499
C18:C19  1.395
C19:N20  1.332
N20:C21  1.334
C21:C22  1.391
C22:N23  1.331
C7-C3    1.582
N14:N10  1.366
N23:C18  1.335

angle      value (degrees)
C1-O2-C3   115.2
O2-C3-N4   115.7
O2-C3-N5   108.0
O2-C3-C7   112.0
N4-C3-N5   112.3
N4-C3-C7   116.3
N5-C3-C7   89.4
C3-N5-C6   91.9
N5-C6-C7   89.6
C6-C7-C8   114.0
C6-C7-C15  111.9
C6-C7-C3   84.5
C8-C7-C15  112.7
C8-C7-C3   117.9

### CO[C@@]1(/N=N/c2cncnn2)CCN[C@@H]1C/C=N/O

bond     length (Å)
C1-O2    1.418
O2-C3    1.395
C3-N4    1.478
N4=N5    1.244
N5-C6    1.427
C6:C7    1.400
C7:N8    1.319
N8:C9    1.341
C9:N10   1.327
N10:N11  1.333
C3-C12   1.530
C12-C13  1.540
C13-N14  1.472
N14-C15  1.450
C15-C16  1.516
C16-C17  1.494
C17=N18  1.272
N18-O19  1.404
C15-C3   1.535
N11:C6   1.322

angle       value (degrees)
C1-O2-C3    113.8
O2-C3-N4    107.3
O2-C3-C12   115.9
O2-C3-C15   108.4
N4-C3-C12   114.6
N4-C3-C15   108.1
C12-C3-C15  102.1
C3-N4-N5    113.4
N4-N5-C6    112.1
N5-C6-C7    123.5
N5-C6-N11   114.2
C7-C6-N11   122.3
C6-C7-N8    120.0
C7-N8-C9    114.6

### CO[C@@]1(/N=N/c2cncnn2)CCN[C@@H]1C/C=N\O

bond     length (Å)
C1-O2    1.417
O2-C3    1.410
C3-N4    1.467
N4=N5    1.245
N5-C6    1.427
C6:C7    1.402
C7:N8    1.319
N8:C9    1.341
C9:N10   1.327
N10:N11  1.333
C3-C12   1.532
C12-C13  1.547
C13-N14  1.473
N14-C15  1.458
C15-C16  1.527
C16-C17  1.495
C17=N18  1.277
N18-O19  1.404
C15-C3   1.551
N11:C6   1.322

angle       value (degrees)
C1-O2-C3    115.2
O2-C3-N4    107.0
O2-C3-C12   112.8
O2-C3-C15   104.2
N4-C3-C12   118.3
N4-C3-C15   110.5
C12-C3-C15  103.2
C3-N4-N5    114.7
N4-N5-C6    112.2
N5-C6-C7    124.1
N5-C6-N11   113.6
C7-C6-N11   122.3
C6-C7-N8    119.8
C7-N8-C9    114.7